Isomers (computed, isolated molecules, 298.15 K)

**C14H13ClN2 (±1.1 kJ/mol)**

| isomer | ΔH relative to the lowest isomer listed (kJ/mol) |
| --- | --- |
| Nc1ccc(C/N=C/c2ccc(Cl)cc2)cc1 | 0.0 |
| Nc1ccc(C/N=C\c2ccc(Cl)cc2)cc1 | 22.1 |

**C15H19ClN3O3P (±1.4 kJ/mol)**

| isomer | ΔH relative to the lowest isomer listed (kJ/mol) |
| --- | --- |
| CP(C)/C(=N/O)c1cccc(N[C@@H](Cl)c2ncoc2CCO)c1 | 0.0 |
| CP(C)/C(=N\O)c1cccc(N[C@@H](Cl)c2ncoc2CCO)c1 | 4.0 |

**C12H24BrNO (±1 kJ/mol)**

| isomer | ΔH relative to the lowest isomer listed (kJ/mol) |
| --- | --- |
| NC[C@@H]1CCC[C@@H](CCCCO)C[C@@H]1Br | 0.0 |
| NC[C@@H]1CCC[C@H](CCCCO)C[C@H]1Br | 1.5 |
| NC[C@@H]1CCC[C@H](CCCCO)C[C@@H]1Br | 2.3 |
| NC[C@@H]1CCC[C@@H](CCCCO)C[C@H]1Br | 3.0 |

**C5H9F3N2O3S (±3 kJ/mol)**

| isomer | ΔH relative to the lowest isomer listed (kJ/mol) |
| --- | --- |
| CS(=O)(=O)CNC(=O)NCC(F)(F)F | 0.0 |
| CC(=O)NCNS(=O)(=O)CC(F)(F)F | 23.0 |

**C13H21F2NO2 (±1.2 kJ/mol)**

| isomer | ΔH relative to the lowest isomer listed (kJ/mol) |
| --- | --- |
| CCO[C@@H]1C[C@@H](C#N)CC[C@@H](C(F)F)[C@@H]1CCO | 0.0 |
| CCO[C@@H]1C[C@@H](C#N)CC[C@H](C(F)F)[C@@H]1CCO | 3.9 |
| CCO[C@@H]1C[C@@H](C#N)CC[C@H](C(F)F)[C@H]1CCO | 5.1 |
| CCO[C@@H]1C[C@@H](C#N)CC[C@@H](C(F)F)[C@H]1CCO | 8.2 |

**C7H10N2 (±0.8 kJ/mol)**

| isomer | ΔH relative to the lowest isomer listed (kJ/mol) |
| --- | --- |
| C=CC/C(CC#N)=N\C | 0.0 |
| C=CC/C(CC#N)=N/C | 4.2 |